Reaction enthalpies from bond strengths (calculated, gas phase, 298.15 K, bond dissociation enthalpies in kcal/mol, ±0.5 kcal/mol):

CCN1CC1N(C)C + hydrogen bromide (Br) -> bromomethane (CBr) + CN(C)C1CN1C; broken C-C in CCN1CC1N(C)C 86.3, Br-H in hydrogen bromide (Br) 87.2; formed C-Br in bromomethane (CBr) 70.2, C-H in CN(C)C1CN1C 95.8; ΔH 173.5 - 166.0 = 7.5 kcal/mol